## Computed electron affinities of radicals (isolated molecules, 298.15 K, ±1.9 kJ/mol)

radical: anion | electron affinity (kJ/mol)
[NH]C1CCCCCO1: [NH-]C1CCCCCO1 | 133.9
CNC(=O)[CH]CCO: CNC(=O)[CH-]CCO | 173.2